## Geometry and vibrations (calculated, gas phase, Å, at the energy minimum)

### CC(=O)COc1nc(C(C)(C)C)cnc1N(C)C, C13H21N3O2

Vibrational wavenumbers, cm⁻¹: 29, 41, 50, 60, 69, 90, 115, 147, 156, 163, 182, 217, 237, 246, 266, 275, 283, 300, 312, 322, 345, 349, 374, 403, 439, 463, 474, 497, 511, 532, 559, 574, 650, 673, 703, 751, 788, 810, 836, 890, 918, 948, 957, 965, 968, 988, 1011, 1051, 1051, 1072, 1082, 1098, 1126, 1158, 1177, 1196, 1233, 1235, 1246, 1264, 1267, 1296, 1308, 1349, 1359, 1384, 1394, 1396, 1398, 1426, 1441, 1447, 1463, 1468, 1474, 1483, 1485, 1488, 1494, 1496, 1498, 1503, 1508, 1512, 1514, 1531, 1542, 1591, 1632, 1781, 2989, 3008, 3027, 3029, 3033, 3049, 3071, 3099, 3100, 3101, 3104, 3108, 3111, 3122, 3122, 3126, 3139, 3155, 3165, 3187, 3215
Zero-point energy: 9.046 eV
Entropy at 298.15 K (vibrations below 60 cm^-1 counted as 60): 596.4 J/(mol K)
Rotational constants (GHz): 0.497, 0.365, 0.241

39
C13H21N3O2
C -1.17 0.34 0.50
C 3.04 0.47 1.16
H 2.19 1.08 0.84
H -1.27 -1.62 2.37
C -3.07 1.27 1.85
H 1.89 -1.12 -4.40
H -1.24 1.08 3.85
C 0.57 -0.51 -0.72
H 3.73 0.42 0.32
C 0.27 0.94 -4.15
N -0.04 -0.41 0.42
C 0.09 0.13 -1.91
H 1.53 -1.87 -2.85
C -2.16 -1.00 2.33
H -2.89 -1.46 1.66
H -2.86 2.30 1.56
C 2.55 -0.90 1.54
C 1.13 -1.24 -3.63
H 0.98 0.93 -4.98
H 0.16 1.96 -3.78
H 2.99 -2.44 0.15
H -2.49 1.61 -0.61
C 2.13 -1.84 0.42
C -1.61 0.99 -0.63
O 1.74 -1.19 -0.79
C -1.81 0.42 1.87
H 0.10 0.42 2.91
H -0.71 0.62 -4.52
H 0.26 -1.74 -4.08
N 0.78 0.07 -3.11
C -0.80 1.03 2.85
N -0.99 0.87 -1.82
H -0.52 2.04 2.55
H 3.51 0.93 2.02
O 2.56 -1.31 2.68
H -2.60 -0.97 3.33
H -3.82 0.86 1.17
H -3.51 1.30 2.85
H 1.33 -2.48 0.80

### N#C[C@]1(CO)[C@H](B(O)OCCO)N[C@H](Cl)[C@H]2[C@H](B(O)O)C[C@@]21S, C11H19B2ClN2O6S

Vibrational wavenumbers, cm⁻¹: 21, 35, 44, 62, 74, 82, 94, 115, 117, 129, 139, 151, 157, 171, 181, 200, 206, 219, 222, 262, 270, 283, 298, 312, 324, 331, 344, 383, 398, 425, 436, 440, 488, 494, 509, 513, 525, 547, 571, 579, 612, 641, 664, 668, 690, 721, 748, 758, 788, 830, 864, 892, 901, 906, 914, 932, 952, 962, 979, 1039, 1045, 1050, 1064, 1077, 1086, 1089, 1103, 1118, 1120, 1145, 1155, 1164, 1179, 1190, 1216, 1239, 1244, 1254, 1254, 1271, 1277, 1293, 1302, 1309, 1321, 1363, 1371, 1384, 1395, 1407, 1414, 1433, 1440, 1447, 1450, 1490, 1500, 1512, 1522, 1525, 2267, 2695, 3022, 3036, 3047, 3047, 3052, 3062, 3088, 3101, 3109, 3110, 3128, 3141, 3526, 3728, 3748, 3864, 3866, 3877
Zero-point energy: 8.886 eV
Entropy at 298.15 K (vibrations below 60 cm^-1 counted as 60): 687.4 J/(mol K)
Rotational constants (GHz): 0.314, 0.165, 0.146

42
C11H19B2ClN2O6S
H 1.29 0.43 1.66
H 1.32 -1.04 -0.32
B 2.15 -3.36 -1.44
H 0.32 -2.24 2.28
C -0.73 0.33 1.39
H 0.04 -1.71 -2.26
H -2.80 -2.71 -0.10
O -1.82 2.62 1.16
C 0.93 4.40 0.17
O 0.55 2.48 1.59
H -3.74 -0.19 -1.92
H 3.61 -2.49 -2.47
C -2.62 0.11 -0.35
H -1.13 -3.01 -1.94
H 3.45 -4.76 -1.94
O -0.26 4.24 -0.57
N 0.18 1.46 -1.72
S -1.83 -2.65 0.81
Cl 2.61 -1.78 2.16
H -0.08 4.39 2.06
C -0.36 -2.38 -1.51
H -0.16 3.47 -1.15
C 0.91 -1.56 1.66
C 0.80 -3.07 -0.70
H 0.42 -3.95 -0.18
H -2.82 1.17 -0.44
N 0.53 -0.18 1.93
C 0.73 -1.81 0.19
C -0.73 -1.61 -0.22
H -3.18 -0.29 0.50
B -0.68 1.92 1.41
O 2.78 -2.30 -2.03
O 2.62 -4.64 -1.48
H 1.18 5.46 0.21
H 1.76 3.87 -0.31
C -1.13 -0.13 -0.09
H -1.55 -0.04 2.01
H 1.66 4.07 2.17
H -1.63 3.49 0.79
C 0.76 3.88 1.58
O -2.95 -0.59 -1.55
C -0.38 0.69 -1.05

### N#C[C@]1(CO)[C@H](B(O)OCCO)N[C@H](Cl)[C@@H]2[C@@H](B(O)O)C[C@]21S, C11H19B2ClN2O6S

Vibrational wavenumbers, cm⁻¹: 23, 25, 35, 53, 55, 62, 74, 78, 99, 119, 136, 145, 151, 167, 181, 211, 214, 224, 229, 236, 253, 274, 287, 299, 326, 333, 359, 363, 385, 425, 443, 455, 477, 514, 523, 535, 542, 547, 573, 599, 600, 614, 656, 690, 704, 724, 746, 768, 794, 846, 878, 897, 902, 908, 936, 947, 981, 1014, 1023, 1027, 1039, 1041, 1047, 1069, 1082, 1092, 1098, 1118, 1121, 1142, 1151, 1161, 1169, 1208, 1212, 1230, 1242, 1247, 1268, 1274, 1286, 1300, 1313, 1317, 1333, 1357, 1380, 1386, 1391, 1401, 1423, 1436, 1444, 1450, 1465, 1483, 1499, 1511, 1518, 1525, 2279, 2692, 3024, 3027, 3034, 3054, 3059, 3072, 3072, 3087, 3092, 3110, 3135, 3136, 3478, 3748, 3832, 3855, 3871, 3896
Zero-point energy: 8.894 eV
Entropy at 298.15 K (vibrations below 60 cm^-1 counted as 60): 700.1 J/(mol K)
Rotational constants (GHz): 0.362, 0.139, 0.131

42
C11H19B2ClN2O6S
C -0.67 1.74 -0.22
H 0.02 -1.70 -3.66
C 0.52 1.44 4.97
H -0.69 -0.50 0.95
B 1.05 0.00 2.13
H 0.32 0.37 5.07
H 2.40 1.12 3.99
Cl 0.96 -3.61 -1.54
O 0.86 1.26 2.60
H 0.06 0.80 -3.81
H 2.50 0.69 -2.55
H 1.69 2.73 3.72
C -0.50 -1.27 -1.60
H -1.33 0.89 -2.70
O -2.48 -3.08 -3.57
H -1.73 -3.61 -3.30
N 0.87 -1.73 0.34
H 1.73 -1.76 2.35
H -0.52 2.25 0.74
H 0.96 1.80 5.90
O -3.22 -0.95 -4.01
C -0.79 -1.21 -3.13
H -2.60 1.70 0.06
C 0.38 -0.39 0.74
H -0.79 -2.89 -0.20
S 2.07 -0.55 -2.32
C 0.46 0.71 -0.39
O 1.75 -0.92 2.83
C 1.68 1.52 -0.27
H -2.98 -0.02 -4.02
B -2.20 -1.74 -3.60
C 0.02 -2.36 -0.68
H -1.02 1.93 3.92
C 0.40 -0.05 -1.74
H -0.60 2.48 -1.02
H -1.40 -0.89 -1.11
O -0.69 2.17 4.79
N 2.62 2.19 -0.19
C 1.48 1.67 3.83
H 1.80 -1.65 -0.04
O -1.93 1.09 -0.25
C -0.45 0.32 -2.99

### N#C[C@]1(CO)[C@H](B(O)OCCO)N[C@@H](Cl)[C@H]2[C@H](B(O)O)C[C@]21S, C11H19B2ClN2O6S

Vibrational wavenumbers, cm⁻¹: 36, 41, 48, 52, 63, 80, 94, 118, 123, 130, 135, 136, 159, 165, 178, 184, 199, 206, 223, 235, 244, 260, 270, 294, 317, 321, 335, 348, 371, 418, 430, 456, 463, 495, 510, 536, 571, 592, 603, 618, 631, 641, 670, 676, 686, 717, 733, 757, 797, 814, 857, 862, 884, 902, 936, 955, 981, 1006, 1013, 1020, 1038, 1041, 1070, 1077, 1089, 1102, 1114, 1124, 1130, 1135, 1154, 1162, 1182, 1200, 1220, 1232, 1254, 1256, 1266, 1276, 1287, 1291, 1301, 1326, 1337, 1353, 1363, 1368, 1397, 1404, 1414, 1430, 1444, 1457, 1471, 1494, 1511, 1514, 1515, 1535, 2276, 2698, 3033, 3035, 3049, 3053, 3055, 3077, 3079, 3085, 3090, 3092, 3114, 3140, 3588, 3677, 3774, 3813, 3850, 3865
Zero-point energy: 8.888 eV
Entropy at 298.15 K (vibrations below 60 cm^-1 counted as 60): 694.9 J/(mol K)
Rotational constants (GHz): 0.335, 0.145, 0.140

42
C11H19B2ClN2O6S
S -0.07 1.29 -3.38
H 4.99 2.85 -1.69
H -0.66 -5.10 0.57
O -1.04 -4.27 0.84
C -0.32 2.70 0.21
H -1.40 -2.85 -0.28
O -1.72 -2.03 -0.71
C 1.82 0.55 -1.39
C -0.69 0.11 -0.91
N -0.66 1.63 1.07
H 0.32 -1.77 -0.99
H 2.42 0.56 -2.30
O 4.29 2.21 -1.56
H 0.16 -4.13 2.53
H 1.95 -0.41 -0.90
H -1.54 1.77 1.53
C 0.63 2.32 -0.90
O -2.73 -0.50 1.68
H 2.60 4.27 0.13
C -1.53 -2.82 2.66
C -0.64 -1.36 -1.32
C -0.90 -4.13 2.26
O -0.78 -1.77 2.08
H 0.56 -0.06 0.81
C -0.47 0.25 0.62
C -2.05 0.63 -1.16
H -2.57 -2.78 2.33
Cl 0.50 4.06 1.18
N -3.12 1.06 -1.21
O 3.36 4.01 -0.39
H 2.05 1.54 0.56
H -1.19 3.22 -0.18
H 0.69 3.16 -1.59
H -0.70 -1.45 -2.40
H 0.24 0.08 -3.85
C 0.35 0.98 -1.65
B -1.41 -0.73 1.46
H -3.14 0.08 1.03
B 3.28 2.72 -0.82
C 2.04 1.79 -0.50
H -1.41 -4.94 2.77
H -1.50 -2.73 3.75

### CS[C@H]1C[C@H]1NC(C)=O, C6H11NOS

Vibrational wavenumbers, cm⁻¹: 19, 37, 70, 117, 144, 163, 195, 247, 321, 389, 395, 424, 549, 618, 660, 695, 736, 818, 841, 934, 964, 988, 1004, 1020, 1054, 1062, 1078, 1096, 1125, 1180, 1249, 1297, 1321, 1364, 1396, 1411, 1475, 1480, 1489, 1496, 1502, 1548, 1746, 3048, 3058, 3138, 3140, 3144, 3147, 3156, 3159, 3185, 3237, 3664
Zero-point energy: 4.513 eV
Entropy at 298.15 K (vibrations below 60 cm^-1 counted as 60): 432.9 J/(mol K)
Rotational constants (GHz): 1.877, 1.067, 0.838

20
C6H11NOS
H 1.19 0.47 -1.68
H 2.79 -0.30 -1.80
H -0.16 3.40 1.45
H 1.46 -0.89 -2.80
C 0.39 2.46 1.40
H -0.42 0.09 1.87
C -0.43 -1.64 -0.65
H 0.48 2.04 2.41
H -0.65 -2.27 1.45
O -0.49 1.85 -0.73
C 1.72 -0.46 -1.83
C -1.29 -0.65 0.10
H 1.39 2.68 1.02
H -0.82 -1.95 -1.62
N -0.70 0.34 0.94
C -1.22 -2.07 0.56
H -2.08 -2.71 0.41
H -2.18 -0.31 -0.41
S 1.33 -1.63 -0.51
C -0.30 1.54 0.43

### CS[C@H]1C[C@@H]1NC(C)=O, C6H11NOS

Vibrational wavenumbers, cm⁻¹: 36, 48, 84, 87, 106, 148, 184, 294, 324, 338, 395, 416, 484, 632, 638, 716, 746, 840, 911, 923, 975, 982, 1005, 1028, 1042, 1060, 1077, 1104, 1116, 1204, 1243, 1275, 1290, 1364, 1402, 1411, 1470, 1480, 1488, 1491, 1493, 1534, 1751, 3050, 3058, 3141, 3142, 3148, 3151, 3157, 3160, 3165, 3242, 3649
Zero-point energy: 4.507 eV
Entropy at 298.15 K (vibrations below 60 cm^-1 counted as 60): 438.4 J/(mol K)
Rotational constants (GHz): 2.490, 0.830, 0.651

20
C6H11NOS
H -0.88 1.97 0.69
C 1.43 0.83 1.63
S 2.39 -1.57 0.54
C 1.07 -0.52 1.08
C 1.55 -2.42 -0.80
N -0.59 1.15 0.20
H 1.11 -1.70 -1.49
H -2.94 1.67 -1.77
C 0.77 0.73 0.29
H 0.77 -3.07 -0.41
H 1.37 0.89 -0.59
O -1.08 -0.32 -1.44
H 2.30 -3.02 -1.31
H 0.22 -1.01 1.52
H -3.54 0.39 -0.72
H -3.00 1.93 -0.01
H 2.48 1.11 1.65
C -2.81 1.19 -0.79
C -1.43 0.60 -0.72
H 0.84 1.19 2.46